Reaction thermochemistry (calculated, gas phase, 298.15 K, ±0.02 eV)

reaction: type, ΔH (eV), ΔG (eV)
OCc1ccc[nH]1 + C (methane) -> CO (methanol) + Cc1ccc[nH]1: exchange of groups with methane, 0.252, 0.164
OCc1ccc[nH]1 + ClCl (chlorine) -> OC(Cl)c1ccc[nH]1 + Cl (hydrogen chloride): chlorination of a saturated carbon, -1.428, -1.387
OCc1ccc[nH]1 + O[N+](=O)[O-] (nitric acid) -> O=[N+]([O-])c1ccc(CO)[nH]1 + O (water): nitration of the aromatic ring with nitric acid, -1.337, -1.271
OCc1ccc[nH]1 -> O=Cc1ccc[nH]1 + [H][H] (hydrogen): loss of hydrogen from the alcohol, 0.468, 0.121
OCc1ccc[nH]1 + ClCl (chlorine) -> OCc1cc(Cl)c[nH]1 + Cl (hydrogen chloride): chlorination of the aromatic ring, -1.177, -1.157
OCc1ccc[nH]1 + O[N+](=O)[O-] (nitric acid) -> O=[N+]([O-])c1cc[nH]c1CO + O (water): nitration of the aromatic ring with nitric acid, -1.419, -1.347
OCc1ccc[nH]1 + ClCl (chlorine) -> OCc1ccc(Cl)[nH]1 + Cl (hydrogen chloride): chlorination of the aromatic ring, -1.175, -1.158
Oc1ccc[nH]1 + ClCl (chlorine) -> Oc1ccc(Cl)[nH]1 + Cl (hydrogen chloride): chlorination of the aromatic ring, -1.157, -1.144
Oc1ccc[nH]1 + ClCl (chlorine) -> Oc1[nH]ccc1Cl + Cl (hydrogen chloride): chlorination of the aromatic ring, -1.221, -1.197
Oc1ccc[nH]1 + O[N+](=O)[O-] (nitric acid) -> O=[N+]([O-])c1ccc(O)[nH]1 + O (water): nitration of the aromatic ring with nitric acid, -1.406, -1.334
Oc1ccc[nH]1 + O[N+](=O)[O-] (nitric acid) -> O=[N+]([O-])c1c[nH]c(O)c1 + O (water): nitration of the aromatic ring with nitric acid, -1.360, -1.299
Sc1ccc(Br)[nH]1 + ClCl (chlorine) -> Sc1cc(Cl)c(Br)[nH]1 + Cl (hydrogen chloride): chlorination of the aromatic ring, -1.138, -1.122
Sc1ccc(Br)[nH]1 + ClCl (chlorine) -> Sc1[nH]c(Br)cc1Cl + Cl (hydrogen chloride): chlorination of the aromatic ring, -1.153, -1.138
Sc1ccc(Br)[nH]1 + O[N+](=O)[O-] (nitric acid) -> O=[N+]([O-])c1cc(Br)[nH]c1S + O (water): nitration of the aromatic ring with nitric acid, -1.256, -1.187
Sc1ccc(Br)[nH]1 + O[N+](=O)[O-] (nitric acid) -> O=[N+]([O-])c1cc(S)[nH]c1Br + O (water): nitration of the aromatic ring with nitric acid, -1.159, -1.100
Sc1ccc(Br)[nH]1 + Cl (hydrogen chloride) -> Sc1ccc(Cl)[nH]1 + Br (hydrogen bromide): exchange of bromine for chlorine, 0.051, 0.051
[SiH3]c1ccc[nH]1 + O[N+](=O)[O-] (nitric acid) -> O=[N+]([O-])c1ccc([SiH3])[nH]1 + O (water): nitration of the aromatic ring with nitric acid, -1.323, -1.262
[SiH3]c1ccc[nH]1 + ClCl (chlorine) -> [SiH3]c1[nH]ccc1Cl + Cl (hydrogen chloride): chlorination of the aromatic ring, -1.235, -1.209
[SiH3]c1ccc[nH]1 + ClCl (chlorine) -> [SiH3]c1cc(Cl)c[nH]1 + Cl (hydrogen chloride): chlorination of the aromatic ring, -1.175, -1.159
[SiH3]c1ccc[nH]1 + O[N+](=O)[O-] (nitric acid) -> O=[N+]([O-])c1cc[nH]c1[SiH3] + O (water): nitration of the aromatic ring with nitric acid, -1.466, -1.362